# Computed deprotonation enthalpy by substituent (isolated molecules, 298.15 K, machine-learned potential, ±0.02 eV)

{"substituent": "mercapto", "molecule": "O=C(NC(O)S)c1ccccc1", "product": "O=C([N-]C(O)S)c1ccccc1", "deprotonation_enthalpy_ev": 14.624}
{"substituent": "carbamoyl", "molecule": "NC(=O)C(O)NC(=O)c1ccccc1", "product": "NC(=O)C(O)[N-]C(=O)c1ccccc1", "deprotonation_enthalpy_ev": 14.706}
{"substituent": "H", "molecule": "O=C(NCO)c1ccccc1", "product": "O=C([N-]CO)c1ccccc1", "deprotonation_enthalpy_ev": 15.034}
{"substituent": "aminomethyl", "molecule": "NCC(O)NC(=O)c1ccccc1", "product": "NCC(O)[N-]C(=O)c1ccccc1", "deprotonation_enthalpy_ev": 14.971}
{"substituent": "acetyl", "molecule": "CC(=O)C(O)NC(=O)c1ccccc1", "product": "CC(=O)C(O)[N-]C(=O)c1ccccc1", "deprotonation_enthalpy_ev": 14.881}